Conformers, computed (isolated molecules, atoms numbered as in the SMILES, hydrogens last, machine-learned potential, ±0.004 eV)

C=Cc1cccc(/C=C\c2ccc(F)cc2)c1

conformer	shape	relative energy (eV)
1	C1-C2-C3-C4 161°; C6-C7-C8-C9 -145°; C8-C9-C10-C11 -138°	0.000
2	C1-C2-C3-C4 4°; C6-C7-C8-C9 -141°; C8-C9-C10-C11 37°	0.016
3	C1-C2-C3-C4 -12°; C6-C7-C8-C9 -140°; C8-C9-C10-C11 40°	0.017
4	C1-C2-C3-C4 172°; C6-C7-C8-C9 -43°; C8-C9-C10-C11 -38°	0.024
5	C1-C2-C3-C4 177°; C6-C7-C8-C9 41°; C8-C9-C10-C11 38°	0.024

C=Cc1cccc(/C=C/c2cccs2)c1

conformer	shape	relative energy (eV)
1	C1-C2-C3-C4 -11°; C6-C7-C8-C9 167°; C8-C9-C10-C11 177°	0.000
2	C1-C2-C3-C4 -176°; C6-C7-C8-C9 -12°; C8-C9-C10-C11 178°	0.000
3	C1-C2-C3-C4 179°; C6-C7-C8-C9 180°; C8-C9-C10-C11 180°	0.004
4	C1-C2-C3-C4 0°; C6-C7-C8-C9 0°; C8-C9-C10-C11 0°	0.051